Computed geometry and vibrations of O=C(C[C@H]1CS[C@H]2CC[C@@H]2C1)[C@@]12CCCC[C@@H]1CNC2, C17H27NOS (gas phase, Å, at the energy minimum)

Harmonic vibrations (cm^-1): 25, 27, 46, 73, 91, 121, 129, 168, 205, 210, 226, 237, 258, 294, 322, 335, 338, 365, 375, 396, 421, 447, 453, 475, 481, 537, 567, 603, 619, 629, 702, 729, 730, 759, 795, 812, 821, 841, 846, 879, 881, 895, 896, 920, 928, 938, 951, 958, 962, 983, 1000, 1023, 1030, 1043, 1046, 1065, 1075, 1081, 1084, 1098, 1118, 1128, 1141, 1150, 1166, 1167, 1170, 1188, 1201, 1210, 1222, 1233, 1238, 1258, 1272, 1281, 1286, 1296, 1299, 1303, 1308, 1314, 1323, 1331, 1337, 1355, 1368, 1369, 1375, 1379, 1386, 1396, 1404, 1413, 1426, 1459, 1470, 1471, 1480, 1489, 1489, 1495, 1498, 1508, 1508, 1515, 1522, 1744, 3010, 3014, 3018, 3020, 3025, 3029, 3037, 3038, 3039, 3042, 3042, 3049, 3058, 3061, 3063, 3068, 3072, 3078, 3085, 3087, 3092, 3096, 3104, 3108, 3126, 3141, 3530
Zero-point energy: 1105.5 kJ/mol
Entropy at 298.15 K (vibrations below 60 cm^-1 counted as 60): 570.0 J/(mol K)
Rotational constants (GHz): 0.627, 0.176, 0.170

47
O=C(C[C@H]1CS[C@H]2CC[C@@H]2C1)[C@@]12CCCC[C@@H]1CNC2
O 0.977 -0.813 2.187
C 0.546 -0.742 1.054
C -0.394 0.387 0.657
C -0.221 1.630 1.523
C 1.138 2.301 1.250
S 1.368 2.998 -0.422
C -0.095 4.023 -0.244
C -0.857 4.810 -1.322
C -2.140 4.473 -0.502
C -1.374 3.235 0.018
C -1.417 2.595 1.384
C 0.943 -1.746 -0.016
C 1.671 -2.941 0.607
C 0.731 -3.918 1.299
C -0.288 -4.456 0.303
C -1.101 -3.310 -0.289
C -0.244 -2.202 -0.895
C 0.456 -2.502 -2.222
N 1.414 -1.409 -2.399
C 1.878 -1.039 -1.052
H -1.413 -0.002 0.760
H -0.257 0.626 -0.399
H -0.175 1.291 2.561
H 1.298 3.112 1.963
H 1.940 1.578 1.395
H 0.080 4.692 0.604
H -0.861 4.283 -2.275
H -0.591 5.853 -1.474
H -2.302 5.208 0.286
H -3.066 4.309 -1.048
H -1.448 2.469 -0.758
H -1.345 3.372 2.150
H -2.346 2.048 1.562
H 2.205 -3.470 -0.187
H 2.420 -2.563 1.302
H 1.306 -4.736 1.736
H 0.217 -3.415 2.121
H -0.959 -5.170 0.782
H 0.234 -4.997 -0.492
H -1.796 -3.680 -1.046
H -1.715 -2.879 0.509
H -0.888 -1.340 -1.088
H 0.991 -3.452 -2.177
H -0.232 -2.546 -3.065
H 0.928 -0.619 -2.801
H 1.884 0.047 -0.950
H 2.898 -1.390 -0.890